# Calculated conformers (isolated molecules, atoms numbered as in the SMILES, hydrogens last, ±0.1 kcal/mol)

## C[P@](CC(F)(F)F)c1ccccc1S(N)(=O)=O

conformer: shape, ΔE (kcal/mol)
1: C1-P2-C3-C4 78°; P2-C3-C4-F5 178°; C1-P2-C8-C9 12°; C12-C13-S14-N15 -116°; C13-S14-N15-H27 68°, 0.00
2: C1-P2-C3-C4 -70°; P2-C3-C4-F5 173°; C1-P2-C8-C9 12°; C12-C13-S14-N15 -114°; C13-S14-N15-H27 -63°, 0.15
3: C1-P2-C3-C4 78°; P2-C3-C4-F5 -63°; C1-P2-C8-C9 15°; C12-C13-S14-N15 -114°; C13-S14-N15-H27 133°, 0.80
4: C1-P2-C3-C4 -67°; P2-C3-C4-F5 173°; C1-P2-C8-C9 14°; C12-C13-S14-N15 -112°; C13-S14-N15-H27 -95°, 1.25
5: C1-P2-C3-C4 -72°; P2-C3-C4-F5 -68°; C1-P2-C8-C9 10°; C12-C13-S14-N15 17°; C13-S14-N15-H27 108°, 4.55

## N#CC[C@H]1NC(=O)[C@H]1[SiH3]

1: C2-C3-C4-N5 67°, 0.00
2: C2-C3-C4-N5 -177°, 0.62
3: C2-C3-C4-N5 -48°, 2.11

17
N#CC[C@H]1NC(=O)[C@H]1[SiH3] conformer 1, 0.00 kcal/mol
N 3.429 1.113 1.382
C 2.337 1.145 1.002
C 0.968 1.114 0.491
C 0.781 -0.073 -0.446
N 0.864 -1.372 0.216
C -0.363 -1.812 -0.215
O -0.940 -2.858 -0.108
C -0.671 -0.452 -0.867
Si -2.157 0.452 -0.158
H 0.764 2.048 -0.035
H 0.284 1.038 1.336
H 1.456 0.017 -1.298
H 1.655 -1.881 0.576
H -0.784 -0.552 -1.947
H -3.382 -0.196 -0.649
H -2.113 0.406 1.315
H -2.126 1.863 -0.593

17
N#CC[C@H]1NC(=O)[C@H]1[SiH3] conformer 2, 0.62 kcal/mol
N 1.438 3.055 0.497
C 1.439 1.905 0.614
C 1.427 0.447 0.714
C 0.845 -0.187 -0.544
N 0.738 -1.643 -0.458
C -0.593 -1.680 -0.818
O -1.337 -2.586 -1.069
C -0.696 -0.148 -0.774
Si -1.878 0.513 0.533
H 2.452 0.103 0.861
H 0.851 0.146 1.589
H 1.397 0.155 -1.420
H 1.440 -2.354 -0.585
H -0.971 0.256 -1.748
H -1.572 -0.122 1.830
H -1.734 1.974 0.660
H -3.247 0.166 0.119

17
N#CC[C@H]1NC(=O)[C@H]1[SiH3] conformer 3, 2.11 kcal/mol
N 1.401 -1.589 1.898
C 0.389 -1.062 1.714
C -0.884 -0.387 1.470
C -0.788 0.711 0.417
N 0.320 1.644 0.589
C 0.813 1.493 -0.686
O 1.695 2.038 -1.287
C -0.218 0.397 -1.001
Si 0.462 -1.290 -1.519
H -1.227 0.039 2.414
H -1.622 -1.128 1.160
H -1.759 1.205 0.361
H 0.489 2.366 1.269
H -0.898 0.734 -1.785
H 1.848 -1.473 -1.073
H -0.406 -2.342 -0.950
H 0.386 -1.355 -2.989